## Computed enthalpies of isomers (gas phase, 298.15 K)

### C11H9ClO2 (±0.6 kcal/mol)

isomer,ΔH relative to the lowest isomer listed (kcal/mol)
C#CC[C@H](C(=O)O)c1ccc(Cl)cc1,0.0
O=C/C=C/[C@H](C=O)c1ccc(Cl)cc1,0.1
C#CCC(=O)OCc1ccc(Cl)cc1,11.6
C#CCOC(=O)Cc1ccc(Cl)cc1,12.8

### C6H5NO (±0.18 kcal/mol)

isomer,ΔH relative to the lowest isomer listed (kcal/mol)
C#CC[C@H]1O[C@H]1C#N,0.0
C#CC[C@H]1O[C@@H]1C#N,0.2

### C18H34ClNOS (±0.3 kcal/mol)

isomer,ΔH relative to the lowest isomer listed (kcal/mol)
CSC1(CC[C@H]2CC[C@H](O)C[C@H](Cl)CC2)CCCNCCC1,0.0
CSC1(CC[C@H]2CC[C@H](O)C[C@@H](Cl)CC2)CCCNCCC1,0.0
CSC1(CC[C@H]2CC[C@@H](O)C[C@H](Cl)CC2)CCCNCCC1,1.8
CSC1(CC[C@H]2CC[C@@H](O)C[C@@H](Cl)CC2)CCCNCCC1,2.7